Conformers, calculated (gas phase, atoms numbered as in the SMILES, hydrogens last, ±0.4 kJ/mol)

NCN(CO)CN(c1cn[nH]c1)[C@H](S)S(=O)(=O)Nc1ccccc1

conformer,shape,ΔE (kJ/mol)
1,H25-N1-C2-N3 -71°; N1-C2-N3-C4 72°; C2-N3-C4-O5 -141°; N3-C4-O5-H31 26°; C2-N3-C6-N7 153°; hydrogen bond N18-H···O5 1.93 Å,0.00
2,H25-N1-C2-N3 70°; N1-C2-N3-C4 158°; C2-N3-C4-O5 69°; N3-C4-O5-H31 174°; C2-N3-C6-N7 179°,12.50
3,H25-N1-C2-N3 166°; N1-C2-N3-C4 155°; C2-N3-C4-O5 -73°; N3-C4-O5-H31 -60°; C2-N3-C6-N7 159°,15.32
4,H25-N1-C2-N3 -87°; N1-C2-N3-C4 72°; C2-N3-C4-O5 70°; N3-C4-O5-H31 58°; C2-N3-C6-N7 -158°,16.48
5,H25-N1-C2-N3 -164°; N1-C2-N3-C4 131°; C2-N3-C4-O5 65°; N3-C4-O5-H31 78°; C2-N3-C6-N7 70°,21.42

OC[C@H](Br)c1ccncc1

conformer,shape,ΔE (kJ/mol)
1,H11-O1-C2-C3 60°; O1-C2-C3-Br4 -62°; C2-C3-C5-C6 -112°,0.00
2,H11-O1-C2-C3 -68°; O1-C2-C3-Br4 -176°; C2-C3-C5-C6 57°,2.68
3,H11-O1-C2-C3 -59°; O1-C2-C3-Br4 58°; C2-C3-C5-C6 24°,4.05
4,H11-O1-C2-C3 -174°; O1-C2-C3-Br4 -174°; C2-C3-C5-C6 -120°,8.97
5,H11-O1-C2-C3 65°; O1-C2-C3-Br4 65°; C2-C3-C5-C6 -95°,9.82

O[C@H](CC1CC1)[C@H](O)C(F)F

conformer,shape,ΔE (kJ/mol)
1,H12-O1-C2-C3 -40°; O1-C2-C3-C4 58°; C2-C3-C4-C5 -88°; O1-C2-C7-O8 55°; C2-C7-O8-H22 -41°; hydrogen bond O8-H···O1 2.16 Å,0.00
2,H12-O1-C2-C3 -49°; O1-C2-C3-C4 177°; C2-C3-C4-C5 160°; O1-C2-C7-O8 57°; C2-C7-O8-H22 -43°; hydrogen bond O8-H···O1 2.20 Å,3.54
3,H12-O1-C2-C3 -165°; O1-C2-C3-C4 -66°; C2-C3-C4-C5 152°; O1-C2-C7-O8 38°; C2-C7-O8-H22 -22°; hydrogen bond O8-H···O1 2.05 Å,3.77
4,H12-O1-C2-C3 -43°; O1-C2-C3-C4 61°; C2-C3-C4-C5 -157°; O1-C2-C7-O8 71°; C2-C7-O8-H22 -177°,4.98
5,H12-O1-C2-C3 43°; O1-C2-C3-C4 -61°; C2-C3-C4-C5 154°; O1-C2-C7-O8 -53°; C2-C7-O8-H22 38°; hydrogen bond O8-H···O1 2.15 Å,5.38

CC(=O)Cc1ncccc1C(F)F

conformer,shape,ΔE (kJ/mol)
1,C1-C2-C4-C5 86°; C2-C4-C5-N6 -91°; C9-C10-C11-F12 11°,0.00
2,C1-C2-C4-C5 166°; C2-C4-C5-N6 -111°; C9-C10-C11-F12 -129°,1.64
3,C1-C2-C4-C5 179°; C2-C4-C5-N6 120°; C9-C10-C11-F12 21°,1.84
4,C1-C2-C4-C5 125°; C2-C4-C5-N6 -93°; C9-C10-C11-F12 -112°,2.36